## Enthalpies of isomers (calculated, gas phase, 298.15 K)

### C6H8N2O2 (±0.2 kcal/mol)

{"isomer": "[N-]=[N+]=C[C@H]1C[C@H](C=O)CO1", "relative_enthalpy_kcal_per_mol": 0.4}
{"isomer": "[N-]=[N+]=C[C@H]1C[C@@H](C=O)CO1", "relative_enthalpy_kcal_per_mol": 0.0}

### C18H31N3O3 (±0.3 kcal/mol)

{"isomer": "CCO[C@H]1CO[C@H]2CCCC[C@H]2[C@@H]1C(=O)N[C@]12CN[C@H]1CCCN2", "relative_enthalpy_kcal_per_mol": 5.4}
{"isomer": "CCO[C@H]1CO[C@@H]2CCCC[C@H]2[C@H]1C(=O)N[C@@]12CN[C@@H]1CCCN2", "relative_enthalpy_kcal_per_mol": 4.7}
{"isomer": "CCO[C@H]1CO[C@H]2CCCC[C@H]2[C@@H]1C(=O)N[C@@]12CN[C@@H]1CCCN2", "relative_enthalpy_kcal_per_mol": 3.8}
{"isomer": "CCO[C@H]1CO[C@H]2CCCC[C@@H]2[C@H]1C(=O)N[C@]12CN[C@H]1CCCN2", "relative_enthalpy_kcal_per_mol": 0.0}

### C7H14O (±0.4 kcal/mol)

{"isomer": "CCO/C=C/C(C)C", "relative_enthalpy_kcal_per_mol": 7.6}
{"isomer": "CC/C=C/[C@H](O)CC", "relative_enthalpy_kcal_per_mol": 1.6}
{"isomer": "C=C[C@H](O)C(C)(C)C", "relative_enthalpy_kcal_per_mol": 0.7}
{"isomer": "CC(C)/C=C/[C@H](C)O", "relative_enthalpy_kcal_per_mol": 0.0}

### C8H15NO (±0.2 kcal/mol)

{"isomer": "CC[C@H]1CCC[C@H](C=O)N1", "relative_enthalpy_kcal_per_mol": 1.6}
{"isomer": "CC[C@H]1CCC[C@@H](C=O)N1", "relative_enthalpy_kcal_per_mol": 0.0}

### C11H10ClNO3 (±0.3 kcal/mol)

{"isomer": "CC(=O)CC(=O)O/N=C\\c1ccc(Cl)cc1", "relative_enthalpy_kcal_per_mol": 2.6}
{"isomer": "CC(=O)CC(=O)O/N=C/c1ccc(Cl)cc1", "relative_enthalpy_kcal_per_mol": 0.0}

### C6H12N2O2 (±0.5 kcal/mol)

{"isomer": "N[C@@H]1CC[C@@H]([N+](=O)[O-])CC1", "relative_enthalpy_kcal_per_mol": 81.1}
{"isomer": "CC(C)NC(=O)N[C@H]1CO1", "relative_enthalpy_kcal_per_mol": 39.7}
{"isomer": "CC(=O)N[C@H]1CCO[C@H]1N", "relative_enthalpy_kcal_per_mol": 22.3}
{"isomer": "CNC(=O)[C@H](N)CC(C)=O", "relative_enthalpy_kcal_per_mol": 17.5}
{"isomer": "CC(=O)NCCCC(N)=O", "relative_enthalpy_kcal_per_mol": 0.0}

### C14H21FN4O3S (±0.3 kcal/mol)

{"isomer": "CN1CC[C@H](/C=C/c2nc(S(N)(=O)=O)ccc2OCCF)NC1", "relative_enthalpy_kcal_per_mol": 0.5}
{"isomer": "CN1CC[C@H](/C=C\\c2nc(S(N)(=O)=O)ccc2OCCF)NC1", "relative_enthalpy_kcal_per_mol": 0.0}

### C5H12N2O3S (±0.2 kcal/mol)

{"isomer": "CO[C@H](N)C(=O)NC[S@](C)=O", "relative_enthalpy_kcal_per_mol": 0.1}
{"isomer": "CO[C@H](N)C(=O)NC[S@@](C)=O", "relative_enthalpy_kcal_per_mol": 0.0}